# Dissociation curves (computed, gas phase, molecules kept rigid in the shapes that they have in contact, zero with the same shapes far apart, from a machine-learned potential, ±0.004 eV)

## C[SiH2][N+](=O)[O-] and methanol (CO), Si···O

distance (Å),interaction energy (eV)
2.07,-0.192
2.27,-0.338
2.47,-0.370
2.67,-0.352
2.87,-0.313
3.17,-0.246
3.47,-0.187
3.97,-0.118
4.47,-0.077
5.47,-0.037
6.47,-0.020
8.47,-0.009

## C[P@@H]Br and dimethylamine (CNC), P···N

distance (Å),interaction energy (eV)
2.23,-0.171
2.43,-0.295
2.63,-0.323
2.83,-0.306
3.03,-0.271
3.33,-0.212
3.63,-0.159
4.13,-0.097
4.63,-0.061
5.63,-0.025
6.63,-0.012
8.63,-0.004

## CC(C)[C@@H](O)Cl and fluoroform (FC(F)F), O···C

distance (Å),interaction energy (eV)
2.90,-0.060
3.10,-0.141
3.30,-0.159
3.50,-0.149
3.70,-0.130
4.00,-0.099
4.30,-0.074
4.80,-0.045
5.30,-0.028
6.30,-0.012
7.30,-0.006
9.30,-0.002

## C=C(C)CF and water (O), F···H

distance (Å),interaction energy (eV)
1.58,-0.047
1.78,-0.179
1.98,-0.206
2.18,-0.193
2.38,-0.166
2.68,-0.126
2.98,-0.093
3.48,-0.056
3.98,-0.035
4.98,-0.016
5.98,-0.009
7.98,-0.004

## C/C=C/OC and hydrogen chloride (Cl), O···Cl

distance (Å),interaction energy (eV)
2.74,-0.071
2.94,-0.219
3.14,-0.251
3.34,-0.234
3.54,-0.201
3.84,-0.149
4.14,-0.108
4.64,-0.063
5.14,-0.039
6.14,-0.017
7.14,-0.009
9.14,-0.003

## CO/C=N/N and dimethyl ether (COC), C···C

distance (Å),interaction energy (eV)
2.92,-0.125
3.12,-0.221
3.32,-0.243
3.52,-0.230
3.72,-0.203
4.02,-0.157
4.32,-0.117
4.82,-0.071
5.32,-0.044
6.32,-0.019
7.32,-0.009
9.32,-0.003